Calculated positions (Å), a relaxed molecule. Atoms in no particular order

atom  x (Å)   y (Å)   z (Å)
H1    2.530   0.952   0.309
H2    0.507   -1.126  2.737
C3    -3.145  -0.784  -0.186
C4    0.868   -0.350  0.685
H5    -3.440  -1.831  -0.193
C6    -0.552  -0.534  0.373
H7    -3.352  -0.365  -1.169
C8    -1.728  -0.648  0.134
C9    1.029   -0.315  2.201
Si10  1.384   0.845   -1.863
H11   1.900   -0.447  -2.363
H12   -3.758  -0.260  0.544
O13   1.670   0.515   2.789
H14   1.400   -1.254  0.362
H15   2.212   1.937   -2.415
H16   -0.002  1.016   -2.337
C17   1.483   0.875   0.008
H18   0.993   1.775   0.385

Bonds of each atom but hydrogen, with their lengths:
C3: H5 1.088, H7 1.088, C8 1.459, H12 1.088
C4: C6 1.465, C9 1.525, H14 1.098, C17 1.529
C6: C4 1.465, C8 1.205
C8: C3 1.459, C6 1.205
C9: H2 1.103, C4 1.525, O13 1.202
Si10: H11 1.478, H15 1.477, H16 1.475, C17 1.874
O13: C9 1.202
C17: H1 1.092, C4 1.529, Si10 1.874, H18 1.092

Double bond: C9=O13
Triple bond: C6#C8

C4 [C@H]: H14, C9, C17 anticlockwise seen from C6

SMILES: CC#C[C@H](C=O)C[SiH3]

Atoms in the order of the SMILES: C3, C8, C6, C4, C9, O13, C17, Si10